# Computed enthalpies of isomers (isolated molecules, 298.15 K)

## C7H17NO2 (±0.2 kcal/mol)

isomer: enthalpy above the lowest of these (kcal/mol)
CC(C)C[C@@H](O)[C@H](O)CN: 0.1
CC(C)C[C@@H](O)[C@@H](O)CN: 0.0

## C10H11N (±0.5 kcal/mol)

Cc1ccc([C@@H]2C=C2N)cc1: 10.3
NC=C=CCc1ccccc1: 0.0

## C20H27NO2 (±1 kcal/mol)

Cc1cc(C#C[C@@]23CCCCO[C@]2(C(C)C)CCOC3)ccn1: 55.9
c1ccc2c(c1)NC[C@@H]2O[C@@H]1CCC[C@@H]2OC[C@@H]3CCCC[C@@]321: 11.2
CCO[C@]1([C@@H](O)c2ccc3ccccc3c2)CC[C@@H](CN)CC1: 0.0

## C9H19N2OP (±0.2 kcal/mol)

CN[C@@H]1C[C@H](C(C)=O)[C@H](P(C)C)N1: 0.4
CN[C@@H]1C[C@@H](C(C)=O)[C@@H](P(C)C)N1: 0.2
CN[C@@H]1C[C@H](C(C)=O)[C@@H](P(C)C)N1: 0.1
CN[C@@H]1C[C@@H](C(C)=O)[C@H](P(C)C)N1: 0.0

## C19H18N2O (±0.9 kcal/mol)

C#Cc1ccc(NO)c2c1CC[C@@H](/N=C/c1ccccc1)C2: 93.8
CC(=O)Nc1cccc([C@@H](C)c2cc3ccccc3cn2)c1: 0.0

## C5H7F3OS (±0.2 kcal/mol)

C/C(=C/[S@@](C)=O)C(F)(F)F: 2.1
C/C(=C\[S@@](C)=O)C(F)(F)F: 0.0

## C14H27N3O (±0.3 kcal/mol)

CC(=O)NN[C@@H]1[C@H]2NCCC[C@@H]2C[C@@H]1C(C)(C)C: 6.2
CC(=O)NN[C@@H]1[C@@H]2NCCC[C@@H]2C[C@@H]1C(C)(C)C: 5.5
CC(=O)NN[C@@H]1[C@@H]2NCCC[C@H]2C[C@@H]1C(C)(C)C: 4.1
CC(=O)NN[C@@H]1[C@@H]2NCCC[C@H]2C[C@H]1C(C)(C)C: 0.0

## C5H9NO2 (±0.18 kcal/mol)

NCCC(=O)/C=C/O: 8.0
NCCC(=O)/C=C\O: 0.0